Computed geometry (isolated molecules, Å, at the energy minimum)

35
C13H11F3N4O3S
C -3.57 -0.38 2.63
H 1.06 2.58 -2.79
H 2.28 -2.35 -1.59
H 0.33 -2.06 1.86
C 1.16 -0.63 0.51
F -0.47 1.22 2.49
C -1.71 1.54 -0.99
O -1.76 -1.48 2.75
O 2.62 0.68 -0.59
H 2.82 -0.91 -2.47
H -1.33 -1.05 -0.37
C -2.00 -1.10 1.49
C 2.02 -1.33 -1.85
N -1.15 -1.48 0.53
S -0.81 2.97 -1.25
C 0.23 2.11 -2.31
H 1.30 0.16 -3.79
O 0.81 -1.43 -2.57
H -0.29 -0.58 -4.00
C -0.18 0.81 -2.40
N -1.29 0.50 -1.65
H 2.78 2.24 0.75
H -2.55 1.50 -0.31
H -4.48 0.11 2.92
C 1.91 -0.49 -0.61
H 0.55 -2.63 0.22
C 0.84 0.96 2.58
F 0.98 -0.00 3.50
C 0.44 -0.25 -3.26
C 2.30 1.30 0.56
N -3.11 -0.41 1.34
C 0.25 -1.78 0.82
C 1.42 0.56 1.28
F 1.43 2.06 3.06
N -2.84 -0.98 3.52
SMILES: FC(F)(F)c1coc(COCc2cscn2)c1CNc1ncno1

18
C6H9ClFN
H -0.71 0.87 0.05
C -0.64 -0.85 2.14
Cl 1.14 -2.25 0.70
H 1.59 0.95 -0.90
H -1.45 -1.48 1.77
H 1.39 -0.66 -1.57
C -1.19 0.43 2.59
N -1.60 1.46 2.92
F -0.39 2.04 -2.23
C -0.19 -0.06 -0.23
H 1.21 -0.02 1.41
H -0.19 -1.36 2.99
H 0.99 1.05 -3.29
C 0.85 0.25 -1.29
H -0.94 -0.75 -0.62
C 0.24 0.84 -2.53
C 0.40 -0.65 1.04
H -0.52 0.18 -2.96
SMILES: N#CC[C@@H](Cl)CCCF

33
C12H18FNSi
C 0.38 0.45 1.33
H 0.42 1.51 1.05
F -0.95 1.10 3.19
H -0.92 -0.71 -1.64
H -0.86 -0.79 2.56
C -4.48 0.70 1.07
H 3.48 1.34 -1.77
C -2.07 0.23 -0.11
H -3.44 0.71 2.95
C 0.38 -0.43 0.08
N -4.46 0.56 -0.26
H 3.07 -2.17 0.64
C -3.36 0.60 1.88
C -0.77 0.01 -0.84
C 3.34 -1.16 0.33
C 1.91 -1.47 -2.36
H 1.19 -1.05 -3.06
H 0.18 -1.47 0.39
H -5.45 0.89 1.51
Si 2.05 -0.44 -0.81
H 3.47 -0.56 1.22
H 1.24 0.25 1.97
C -2.12 0.35 1.28
H 2.87 -1.53 -2.87
C -0.88 0.21 2.12
C -3.27 0.34 -0.81
H 4.30 -1.22 -0.18
H 1.78 1.78 -1.91
H 1.59 -2.49 -2.13
H 2.61 1.94 -0.36
H -0.50 0.96 -1.33
C 2.52 1.32 -1.25
H -3.26 0.24 -1.89
SMILES: C[Si](C)(C)[C@@H]1Cc2cnccc2[C@H](F)C1

32
C14H17F
H -1.00 0.81 0.77
C 1.73 1.68 2.21
C 1.03 0.34 0.15
C 0.18 2.87 -0.88
H -0.03 1.89 -2.76
C -0.10 1.64 -1.70
C 1.67 1.63 0.70
C -0.80 -3.68 0.01
H -1.14 1.33 -1.54
C -0.28 -0.02 0.86
H 1.73 -0.48 0.33
H -2.39 -4.56 -1.13
H 2.30 2.55 2.54
C -1.97 -3.65 -0.73
H -0.30 -4.62 0.19
C -2.62 -2.43 -0.94
H 0.65 -2.54 1.11
H -0.30 3.79 -1.17
H -0.09 -0.16 1.92
H 2.71 1.65 0.35
H 0.49 -0.43 -1.79
C -0.90 -1.28 0.32
H 1.83 0.71 -1.80
H 0.73 1.73 2.65
H 1.15 3.79 0.73
C -0.27 -2.51 0.53
F 2.35 0.55 2.71
H -3.54 -2.40 -1.51
C 0.85 0.50 -1.36
C -2.08 -1.26 -0.42
H -2.59 -0.32 -0.58
C 0.98 2.86 0.19
SMILES: FC[C@@H]1C=CCC[C@@H]1Cc1ccccc1

32
C14H17F
C 0.74 -2.01 -2.07
C 1.94 -1.52 -1.73
H 0.18 2.06 2.06
C -0.33 0.15 -1.41
C -0.71 1.45 2.12
H 2.85 -0.36 -0.21
H -3.89 1.60 3.28
H 2.83 -2.07 -1.98
H 1.40 -0.22 1.58
H 2.07 1.09 -2.76
H 0.95 1.38 -0.21
H -3.89 -0.71 2.39
H 0.70 -2.97 -2.57
H -0.11 0.72 -2.31
F 3.12 1.94 -1.27
C 0.82 0.32 -0.41
H 0.44 -1.45 0.78
C -1.85 1.97 2.72
H -1.84 2.98 3.12
C -0.55 -1.31 -1.78
C 0.53 -0.38 0.93
C -3.00 -0.10 2.31
C -3.00 1.20 2.82
C 2.76 0.79 -1.97
C -1.86 -0.61 1.72
H 3.66 0.38 -2.42
C -0.70 0.15 1.61
C 2.13 -0.21 -1.02
H -1.86 -1.62 1.33
H -1.07 -1.84 -0.98
H -1.20 -1.38 -2.66
H -1.25 0.57 -0.99
SMILES: FC[C@@H]1C=CCC[C@H]1Cc1ccccc1

25
C10H14S
S 0.92 0.25 -1.16
H 0.66 2.99 1.34
C -0.42 4.52 -0.57
C -2.67 -2.39 -0.94
H -0.69 -0.88 1.08
H -0.66 -2.60 0.70
C 0.94 1.20 0.31
C -1.80 -1.42 -0.65
C -0.09 3.23 -0.68
H 2.85 -1.77 -0.16
H -3.50 -2.22 -1.61
H 0.72 -2.05 -1.35
C 1.91 -2.02 1.69
H -0.28 2.71 -1.61
H 1.00 -2.02 2.27
H 2.83 -2.24 2.21
C 0.71 -1.43 -0.45
C -0.63 -1.60 0.26
H -0.89 5.06 -1.38
H -0.23 5.07 0.35
H -2.57 -3.38 -0.51
C 0.52 2.47 0.39
H -1.92 -0.44 -1.11
C 1.91 -1.77 0.38
H 1.39 0.71 1.17
SMILES: C=C/C=C\S[C@@H](C=C)CC=C